Calculated isomers (isolated molecules, 298.15 K, ±1 kJ/mol):

**C6H10O2S**

| isomer | ΔH relative to the lowest isomer listed (kJ/mol) |
| --- | --- |
| C=CO[C@H](C=C)[S@@](C)=O | 0 |
| C=CO[C@H](C=C)[S@](C)=O | 2 |

**C2H6N2O2**

| isomer | ΔH relative to the lowest isomer listed (kJ/mol) |
| --- | --- |
| NCC(=O)NO | 0 |
| NC/C(O)=N/O | 14 |
| C[C@H](N)[N+](=O)[O-] | 110 |